Distorted molecules: calculated positions (Å) and forces (eV/Å, ±0.009); atoms in the order of the SMILES, hydrogens last

# C#CCO[P@](=O)(O)OC

Energy above the relaxed shape: 4.305 eV

16
positions, forces
C -0.474 3.442 0.272 -0.227 0.266 -1.804
C -0.232 2.581 -0.596 -0.512 -0.269 3.875
C -0.042 1.193 -1.159 2.873 4.520 -3.100
O 0.723 0.193 -0.504 -1.629 2.808 0.597
P -0.153 -0.405 0.724 -4.905 -0.707 -3.301
O -1.620 -0.580 0.394 2.774 0.605 0.025
O -0.045 0.175 2.122 7.911 -7.040 -1.019
O 0.749 -1.576 0.782 2.295 -5.764 -0.233
C 0.826 -2.669 -0.360 -9.791 -3.182 10.893
H -0.804 4.428 0.649 0.615 -1.269 -0.227
H 0.598 1.713 -2.066 -1.391 -2.740 1.155
H -1.020 0.881 -1.397 -0.830 -0.808 -0.759
H -0.533 0.815 2.316 -6.635 8.439 2.548
H 1.267 -2.339 -1.077 4.880 3.865 -8.432
H -0.339 -3.140 -0.433 2.979 2.094 -0.653
H 1.198 -3.479 0.186 1.593 -0.818 0.434

# C=CCCNC(=O)[C@H](N)CC(=O)O

Energy above the relaxed shape: 1.624 eV

27
positions, forces
C 0.792 -2.150 -0.919 3.061 -1.735 3.511
C -0.461 -2.037 -0.943 -6.251 1.160 -0.552
C -1.297 -1.313 -2.102 1.470 -3.901 1.822
C -1.901 -0.085 -1.571 -2.930 1.392 -0.811
N -1.018 0.863 -0.981 1.362 0.638 -1.009
C -0.797 0.956 0.332 1.190 0.548 -0.548
O -1.481 0.433 1.174 -1.512 -0.946 1.326
C 0.419 1.778 0.781 1.538 -2.895 -1.791
N 1.521 1.632 -0.340 -4.506 -0.385 1.313
C 0.858 1.317 2.210 4.835 1.662 -3.493
C 1.358 -0.076 2.205 2.903 -2.654 0.071
O 2.536 -0.469 2.087 -2.153 1.894 0.098
O 0.450 -1.031 2.355 -1.061 0.208 -0.092
H 1.330 -1.881 -1.703 2.583 1.283 -3.362
H 1.340 -2.545 -0.050 -0.392 0.107 -0.494
H -1.049 -2.363 -0.083 -0.031 0.149 -0.201
H -2.076 -2.089 -2.416 0.902 1.405 0.075
H -0.551 -1.158 -2.868 -0.175 0.267 -0.612
H -2.475 0.383 -2.430 0.674 -0.072 0.937
H -2.675 -0.274 -0.821 0.208 -0.330 -0.064
H -0.254 1.212 -1.563 -0.276 -0.061 0.468
H 0.118 2.772 0.793 -0.297 1.886 0.110
H 1.971 0.768 -0.184 0.921 -0.873 0.258
H 2.076 2.382 -0.139 2.413 1.952 0.274
H 1.743 1.990 2.483 -1.195 -0.949 -0.239
H 0.117 1.473 2.845 -3.319 0.491 2.854
H -0.425 -0.625 2.182 0.036 -0.240 0.154